Calculated isomers of C8H6N2OS (gas phase, 298.15 K, ±0.5 kcal/mol):

isomer: relative enthalpy (kcal/mol)
- Sc1cc(-c2ccncc2)no1: 51.9
- c1c2c(cc3nsnc13)OCC2: 21.3
- O=Cc1nc2ccc(S)cc2[nH]1: 10.2
- CC(=O)c1cc2sncc2cn1: 15.2
- NC(=O)c1cncc2sccc12: 0.0